Tautomers, computed (gas phase, 298.15 K, ±0.4 kcal/mol):

| tautomer A | tautomer B | ΔH (A to B) (kcal/mol) | ΔG (A to B) (kcal/mol) |
| --- | --- | --- | --- |
| CC(=O)CNC(=O)CN | CC(=O)CNC(O)C=N | 23.7 | 24.3 |
| CC(=O)CNC(=O)CN | CC(=O)CN=C(O)CN | 14.5 | 15.2 |
| CC(=O)CNC(=O)CN | CC(O)=CNC(O)=CN | 29.0 | 30.4 |
| CC(=O)CNC(=O)CN | C=C(O)CNC(O)=CN | 34.0 | 35.7 |
| CC(=O)NC(N)C(=O)NCBr | C=C(O)NC(N)C(O)=NCBr | 40.4 | 40.6 |
| CC(=O)NC(N)C(=O)NCBr | CC(=O)NC(N)C(O)=NCBr | 12.9 | 13.2 |
| CC(=O)NC(N)C(=O)NCBr | C=C(O)N=C(N)C(O)NCBr | 35.2 | 35.7 |
| CC(=O)NC(N)C(=O)NCBr | CC(O)=NC(N)C(=O)NCBr | 10.4 | 10.9 |